Conformers, computed (isolated molecules, atoms numbered as in the SMILES, hydrogens last, ±0.1 kcal/mol)

CC(=O)Oc1cccc(OCS(C)(=O)=O)c1

conformer  shape                                                                                                energy above the lowest (kcal/mol)
1          C1-C2-O4-C5 -177°; C2-O4-C5-C6 -125°; C8-C9-O10-C11 156°; C9-O10-C11-S12 99°; O10-C11-S12-C13 54°    0.00
2          C1-C2-O4-C5 -179°; C2-O4-C5-C6 125°; C8-C9-O10-C11 -133°; C9-O10-C11-S12 74°; O10-C11-S12-C13 -75°   0.50
3          C1-C2-O4-C5 180°; C2-O4-C5-C6 118°; C8-C9-O10-C11 -28°; C9-O10-C11-S12 101°; O10-C11-S12-C13 54°     0.55
4          C1-C2-O4-C5 -180°; C2-O4-C5-C6 126°; C8-C9-O10-C11 21°; C9-O10-C11-S12 -97°; O10-C11-S12-C13 -53°    0.58
5          C1-C2-O4-C5 -180°; C2-O4-C5-C6 123°; C8-C9-O10-C11 179°; C9-O10-C11-S12 -178°; O10-C11-S12-C13 -59°  1.18

CC(=O)Oc1cccc(OCS)c1

conformer  shape                                                                                                energy above the lowest (kcal/mol)
1          C1-C2-O4-C5 179°; C2-O4-C5-C6 130°; C8-C9-O10-C11 -177°; C9-O10-C11-S12 -76°; O10-C11-S12-H22 -72°   0.00
2          C1-C2-O4-C5 -180°; C2-O4-C5-C6 -126°; C8-C9-O10-C11 -173°; C9-O10-C11-S12 77°; O10-C11-S12-H22 -76°  0.41
3          C1-C2-O4-C5 -179°; C2-O4-C5-C6 77°; C8-C9-O10-C11 -1°; C9-O10-C11-S12 75°; O10-C11-S12-H22 74°       0.51
4          C1-C2-O4-C5 179°; C2-O4-C5-C6 -60°; C8-C9-O10-C11 -2°; C9-O10-C11-S12 76°; O10-C11-S12-H22 72°       0.56
5          C1-C2-O4-C5 -179°; C2-O4-C5-C6 131°; C8-C9-O10-C11 -179°; C9-O10-C11-S12 175°; O10-C11-S12-H22 72°   1.38